# Deprotonation enthalpies of C=CCC(=O)C=CC[N+](=O)[O-] (computed, gas phase, 298.15 K, ±0.5 kcal/mol)

ion formed,atom,deprotonation enthalpy (kcal/mol)
C=CCC(=O)C=C[CH-][N+](=O)[O-],C,324.4
C=C[CH-]C(=O)C=CC[N+](=O)[O-],C,341.4